# Geometry (calculated, gas phase, Å, at the energy minimum)

## C=C[C@@H](C#N)O/C=C\c1ccco1, C10H9NO2

22
C=C[C@@H](C#N)O/C=C\c1ccco1 C10H9NO2
C -2.4766 1.3677 -2.4961
C -2.2136 0.8031 -1.3214
C -1.7822 -0.6236 -1.1251
C -1.6337 -1.3424 -2.4058
N -1.5102 -1.8843 -3.4191
O -0.5935 -0.7102 -0.3499
C 0.5150 -0.1512 -0.9262
C 1.5968 0.1446 -0.2000
C 1.7292 -0.0284 1.2245
C 0.9417 -0.5444 2.2135
C 1.6783 -0.4044 3.4290
C 2.8532 0.1828 3.0938
O 2.9062 0.4194 1.7583
H -2.3947 0.8162 -3.4230
H -2.7871 2.4001 -2.5517
H -2.2934 1.3622 -0.3978
H -2.5251 -1.1574 -0.5332
H 0.4794 0.0011 -1.9964
H 2.4514 0.5448 -0.7245
H -0.0322 -0.9754 2.0768
H 1.3747 -0.7026 4.4164
H 3.7163 0.4825 3.6580

Rotational constants (GHz): 2.080, 0.355, 0.349

## COc1c(SC)ccc2c(C(=O)O)cccc12, C13H12O3S

29
COc1c(SC)ccc2c(C(=O)O)cccc12 C13H12O3S
C 2.3415 -2.1019 -1.2400
O 2.2921 -1.3742 -0.0123
C 1.2872 -0.4383 0.0044
C 1.5569 0.8479 -0.4121
S 3.1994 1.1841 -0.9374
C 3.0656 2.8762 -1.5296
C 0.5122 1.7979 -0.3781
C -0.7456 1.4655 0.0584
C -1.0411 0.1543 0.5080
C -2.3271 -0.2699 0.9756
C -3.4793 0.6657 1.0519
O -3.4414 1.8679 0.9525
O -4.6520 0.0255 1.2653
C -2.5196 -1.5712 1.3904
C -1.4656 -2.5028 1.3819
C -0.2259 -2.1309 0.9374
C 0.0065 -0.8093 0.4824
H 2.5080 -1.4262 -2.0794
H 1.4143 -2.6564 -1.3949
H 3.1744 -2.7930 -1.1551
H 2.3383 2.9620 -2.3335
H 2.8239 3.5650 -0.7240
H 4.0516 3.1215 -1.9168
H 0.6960 2.8112 -0.7012
H -1.5189 2.2139 0.0727
H -5.3137 0.7254 1.3220
H -3.4947 -1.8722 1.7392
H -1.6413 -3.5092 1.7335
H 0.5985 -2.8286 0.9388

Rotational constants (GHz): 0.789, 0.276, 0.209

## COc1cccc(C(=O)CC#N)c1, C10H9NO2

22
COc1cccc(C(=O)CC#N)c1 C10H9NO2
C 2.2942 2.7924 0.1530
O 2.7438 1.4580 0.3177
C 1.8072 0.4836 0.2448
C 2.2795 -0.8241 0.4117
C 1.4024 -1.8905 0.3534
C 0.0428 -1.6768 0.1283
C -0.4243 -0.3776 -0.0363
C -1.8615 -0.0691 -0.2777
O -2.2618 1.0634 -0.4123
C -2.8231 -1.2545 -0.3486
C -4.1987 -0.8394 -0.5946
N -5.2989 -0.5472 -0.7899
C 0.4570 0.7089 0.0218
H 1.8386 2.9342 -0.8277
H 1.5778 3.0634 0.9294
H 3.1773 3.4154 0.2383
H 3.3352 -0.9727 0.5858
H 1.7751 -2.8962 0.4832
H -0.6264 -2.5230 0.0856
H -2.5054 -1.9324 -1.1416
H -2.7791 -1.8139 0.5865
H 0.0484 1.6982 -0.1109

Rotational constants (GHz): 1.792, 0.411, 0.336

## Cc1ccc(C#N)nc1, C7H6N2

15
Cc1ccc(C#N)nc1 C7H6N2
C 0.3229 0.0257 -2.4001
C 0.0935 0.0485 -0.9185
C 0.8861 -0.6773 -0.0366
C 0.6126 -0.6345 1.3228
C -0.4575 0.1447 1.7510
C -0.7657 0.2138 3.1589
N -0.9746 0.2395 4.2968
N -1.2361 0.8566 0.9296
C -0.9501 0.7972 -0.3681
H 1.3745 -0.1314 -2.6299
H 0.0064 0.9607 -2.8576
H -0.2445 -0.7810 -2.8647
H 1.7134 -1.2678 -0.4068
H 1.2068 -1.1809 2.0399
H -1.5878 1.3859 -1.0167

Rotational constants (GHz): 5.707, 1.012, 0.864

## C=C[C@@H](Br)O/C=C\c1cccs1, C9H9BrOS

21
C=C[C@@H](Br)O/C=C\c1cccs1 C9H9BrOS
C -3.8242 0.3383 1.8626
C -2.8491 -0.2470 1.1729
C -1.5054 -0.4819 1.7502
Br -1.2604 -2.4369 2.0284
O -0.5420 -0.0083 0.8776
C 0.7331 0.0458 1.3703
C 1.7800 0.1654 0.5494
C 1.7654 0.1931 -0.8983
C 2.8795 0.3006 -1.6983
C 2.5803 0.2798 -3.0827
C 1.2396 0.1584 -3.3171
S 0.3391 0.0693 -1.8658
H -4.7982 0.4990 1.4263
H -3.6730 0.6654 2.8826
H -2.9857 -0.5818 0.1532
H -1.3913 -0.0651 2.7498
H 0.8303 0.0077 2.4470
H 2.7520 0.2446 1.0160
H 3.8764 0.3882 -1.2922
H 3.3197 0.3500 -3.8650
H 0.7338 0.1156 -4.2669

Rotational constants (GHz): 1.162, 0.293, 0.271

## CC(C)(C)[C@@H]1OCSC[C@@H]1C(=O)NC1(C(=O)O)CCCC1, C15H25NO4S

46
CC(C)(C)[C@@H]1OCSC[C@@H]1C(=O)NC1(C(=O)O)CCCC1 C15H25NO4S
C -0.6839 1.3729 -3.3056
C -0.3472 0.0109 -2.6983
C -0.0177 -0.9684 -3.8276
C -1.5615 -0.5159 -1.9338
C 0.9188 0.1503 -1.8367
O 1.2300 -1.1216 -1.2583
C 2.5849 -1.2109 -0.8884
S 2.9816 -0.1780 0.5415
C 2.3637 1.3661 -0.1726
C 0.9509 1.2596 -0.7750
C -0.1078 1.2044 0.3118
O -0.7409 2.2281 0.5969
N -0.2890 0.0316 0.9311
C -1.1582 -0.2261 2.0852
C -2.6449 -0.1138 1.7185
O -3.4327 -0.9946 1.9397
O -3.0245 1.0411 1.1720
C -0.7849 0.6810 3.2690
C 0.5490 0.1069 3.7602
C 0.5177 -1.3957 3.3940
C -0.7959 -1.6070 2.6226
H -1.0284 2.0804 -2.5516
H 0.1775 1.8039 -3.8207
H -1.4833 1.2548 -4.0367
H 0.8381 -0.6219 -4.4103
H -0.8697 -1.0564 -4.5012
H 0.2117 -1.9567 -3.4338
H -2.3643 -0.7150 -2.6446
H -1.9449 0.2024 -1.2113
H -1.3347 -1.4480 -1.4180
H 1.7326 0.3982 -2.5354
H 3.2193 -0.9262 -1.7326
H 2.7868 -2.2405 -0.6060
H 2.3841 2.1075 0.6251
H 3.0527 1.6917 -0.9537
H 0.7659 2.2061 -1.2825
H 0.2269 -0.7503 0.5559
H -2.2482 1.6357 1.0527
H -0.7353 1.7315 2.9964
H -1.5613 0.5608 4.0268
H 0.6840 0.2743 4.8267
H 1.3771 0.5968 3.2484
H 0.5557 -2.0332 4.2747
H 1.3789 -1.6462 2.7763
H -1.6008 -1.9210 3.2826
H -0.7283 -2.3495 1.8269

Rotational constants (GHz): 0.386, 0.267, 0.203